Deprotonation enthalpies (computed, isolated molecules, 298.15 K, from a machine-learned potential, ±2 kJ/mol)

CC(C)CCCC(=O)N=[N+]=[N-]:

ion formed,atom,deprotonation enthalpy (kJ/mol)
CC(C)CC[CH-]C(=O)N=[N+]=[N-],C,1487

CC(C)CCCC(=O)O:

ion formed,atom,deprotonation enthalpy (kJ/mol)
CC(C)CCCC(=O)[O-],O,1441
CC(C)CC[CH-]C(=O)O,C,1542